Torsional energies, computed (gas phase, the rest relaxed at each angle, atoms numbered as in the SMILES, hydrogens last, machine-learned potential, ±0.4 kJ/mol)

**C=C[C@@H]1CC[C@@H](C(F)F)C1=O**

C5-C6-C7-F8 angle (degrees): relative energy (kJ/mol)
0: 13
30: 5
60: 0
90: 13
120: 28
150: 23
180: 12
210: 17
240: 27
270: 21
300: 10
330: 11

**O=c1cc([N+](=O)[O-])cc[nH]1**

C3-C4-N5-O6 angle (degrees): relative energy (kJ/mol)
0: 0
30: 3
60: 12
90: 18
120: 12
150: 3
180: 0
210: 3
240: 12
270: 18
300: 12
330: 3

**CCCC(F)(F)F**

C2-C3-C4-F5 angle (degrees): relative energy (kJ/mol)
0: 15
30: 7
60: 0
90: 7
120: 15
150: 7
180: 0
210: 7
240: 15
270: 7
300: 0
330: 7

**CC#CCC(=N)OC**

C3-C4-C5-N6 angle (degrees): relative energy (kJ/mol)
0: 0
30: 4
60: 11
90: 12
120: 12
150: 15
180: 18
210: 15
240: 12
270: 12
300: 11
330: 4